Calculated conformers (gas phase, atoms numbered as in the SMILES, hydrogens last, ±0.4 kJ/mol):

**CCO[C@@H](C[C@H]1C[C@@H](O)CCN(C(N)=O)C1)c1nonc1N**

| conformer | shape | relative energy (kJ/mol) |
| --- | --- | --- |
| 1 | C1-C2-O3-C4 178°; C2-O3-C4-C5 167°; O3-C4-C5-C6 59°; C4-C5-C6-C7 151°; C7-C8-O9-H35 -52°; hydrogen bond N22-H···O15 1.94 Å | 0.00 |
| 2 | C1-C2-O3-C4 179°; C2-O3-C4-C5 168°; O3-C4-C5-C6 60°; C4-C5-C6-C7 153°; C7-C8-O9-H35 -178°; hydrogen bond N22-H···O15 2.01 Å | 6.81 |
| 3 | C1-C2-O3-C4 -178°; C2-O3-C4-C5 157°; O3-C4-C5-C6 -66°; C4-C5-C6-C7 160°; C7-C8-O9-H35 -49°; hydrogen bond N22-H···O3 2.24 Å | 11.75 |
| 4 | C1-C2-O3-C4 180°; C2-O3-C4-C5 165°; O3-C4-C5-C6 -158°; C4-C5-C6-C7 158°; C7-C8-O9-H35 -56°; hydrogen bond N14-H···N18 2.28 Å | 16.43 |
| 5 | C1-C2-O3-C4 179°; C2-O3-C4-C5 165°; O3-C4-C5-C6 -179°; C4-C5-C6-C7 71°; C7-C8-O9-H35 -180° | 19.58 |

**CCO[C@@H](C[C@H]1C[C@H](O)CCN(C(N)=O)C1)c1nonc1N**

| conformer | shape | relative energy (kJ/mol) |
| --- | --- | --- |
| 1 | C1-C2-O3-C4 -79°; C2-O3-C4-C5 164°; O3-C4-C5-C6 -164°; C4-C5-C6-C7 156°; C7-C8-O9-H35 -95°; hydrogen bond O9-H···O15 2.06 Å | 0.00 |
| 2 | C1-C2-O3-C4 -179°; C2-O3-C4-C5 162°; O3-C4-C5-C6 -57°; C4-C5-C6-C7 178°; C7-C8-O9-H35 -178° | 5.98 |
| 3 | C1-C2-O3-C4 -80°; C2-O3-C4-C5 162°; O3-C4-C5-C6 -70°; C4-C5-C6-C7 -51°; C7-C8-O9-H35 -101° | 12.95 |
| 4 | C1-C2-O3-C4 72°; C2-O3-C4-C5 152°; O3-C4-C5-C6 -57°; C4-C5-C6-C7 179°; C7-C8-O9-H35 55° | 13.76 |
| 5 | C1-C2-O3-C4 -179°; C2-O3-C4-C5 166°; O3-C4-C5-C6 174°; C4-C5-C6-C7 57°; C7-C8-O9-H35 170° | 16.28 |

**CCO[C@@](C/C=N\O)(c1nnns1)[C@@H]1CCCCS1**

| conformer | shape | relative energy (kJ/mol) |
| --- | --- | --- |
| 1 | C1-C2-O3-C4 173°; C2-O3-C4-C5 178°; O3-C4-C5-C6 47°; C4-C5-C6-N7 112°; C6-N7-O8-H28 -180°; C4 on C14 equatorial | 0.00 |
| 2 | C1-C2-O3-C4 -168°; C2-O3-C4-C5 -46°; O3-C4-C5-C6 -57°; C4-C5-C6-N7 130°; C6-N7-O8-H28 179°; C4 on C14 equatorial | 10.54 |
| 3 | C1-C2-O3-C4 172°; C2-O3-C4-C5 171°; O3-C4-C5-C6 49°; C4-C5-C6-N7 99°; C6-N7-O8-H28 179°; C4 on C14 equatorial | 21.97 |
| 4 | C1-C2-O3-C4 108°; C2-O3-C4-C5 -50°; O3-C4-C5-C6 -171°; C4-C5-C6-N7 -114°; C6-N7-O8-H28 176°; C4 on C14 equatorial | 23.70 |

**CCO[C@@](C/C=N\O)(c1nnns1)[C@H]1CCCCS1**

| conformer | shape | relative energy (kJ/mol) |
| --- | --- | --- |
| 1 | C1-C2-O3-C4 -164°; C2-O3-C4-C5 -57°; O3-C4-C5-C6 -53°; C4-C5-C6-N7 -105°; C6-N7-O8-H28 -177°; C4 on C14 equatorial | 0.00 |
| 2 | C1-C2-O3-C4 -178°; C2-O3-C4-C5 59°; O3-C4-C5-C6 51°; C4-C5-C6-N7 122°; C6-N7-O8-H28 -178°; C4 on C14 equatorial | 2.09 |
| 3 | C1-C2-O3-C4 -166°; C2-O3-C4-C5 -53°; O3-C4-C5-C6 77°; C4-C5-C6-N7 -122°; C6-N7-O8-H28 -178°; C4 on C14 equatorial | 3.57 |
| 4 | C1-C2-O3-C4 -173°; C2-O3-C4-C5 -61°; O3-C4-C5-C6 -41°; C4-C5-C6-N7 -172°; C6-N7-O8-H28 179°; C4 on C14 equatorial | 9.92 |
| 5 | C1-C2-O3-C4 162°; C2-O3-C4-C5 -177°; O3-C4-C5-C6 169°; C4-C5-C6-N7 123°; C6-N7-O8-H28 -179°; C4 on C14 equatorial | 15.36 |

**CCO[C@@H](CCCc1ccccc1)[C@@H](Oc1conn1)[N+](=O)[O-]**

| conformer | shape | relative energy (kJ/mol) |
| --- | --- | --- |
| 1 | C1-C2-O3-C4 163°; C2-O3-C4-C5 -59°; O3-C4-C5-C6 -140°; C4-C5-C6-C7 -54°; C5-C6-C7-C8 -57° | 0.00 |
| 2 | C1-C2-O3-C4 172°; C2-O3-C4-C5 104°; O3-C4-C5-C6 -59°; C4-C5-C6-C7 -177°; C5-C6-C7-C8 64° | 0.41 |
| 3 | C1-C2-O3-C4 70°; C2-O3-C4-C5 136°; O3-C4-C5-C6 -72°; C4-C5-C6-C7 -63°; C5-C6-C7-C8 -51° | 0.69 |
| 4 | C1-C2-O3-C4 -81°; C2-O3-C4-C5 137°; O3-C4-C5-C6 -62°; C4-C5-C6-C7 -177°; C5-C6-C7-C8 -57° | 2.28 |
| 5 | C1-C2-O3-C4 -171°; C2-O3-C4-C5 167°; O3-C4-C5-C6 69°; C4-C5-C6-C7 -66°; C5-C6-C7-C8 -169° | 3.90 |

**CCO[C@@H](CCCc1ccccc1)[C@H](Oc1conn1)[N+](=O)[O-]**

| conformer | shape | relative energy (kJ/mol) |
| --- | --- | --- |
| 1 | C1-C2-O3-C4 82°; C2-O3-C4-C5 93°; O3-C4-C5-C6 58°; C4-C5-C6-C7 163°; C5-C6-C7-C8 -68° | 0.00 |
| 2 | C1-C2-O3-C4 -80°; C2-O3-C4-C5 153°; O3-C4-C5-C6 -177°; C4-C5-C6-C7 -167°; C5-C6-C7-C8 70° | 0.13 |
| 3 | C1-C2-O3-C4 179°; C2-O3-C4-C5 118°; O3-C4-C5-C6 -71°; C4-C5-C6-C7 -69°; C5-C6-C7-C8 -59° | 1.18 |
| 4 | C1-C2-O3-C4 -180°; C2-O3-C4-C5 88°; O3-C4-C5-C6 63°; C4-C5-C6-C7 -172°; C5-C6-C7-C8 -179° | 3.16 |
| 5 | C1-C2-O3-C4 -171°; C2-O3-C4-C5 160°; O3-C4-C5-C6 -64°; C4-C5-C6-C7 177°; C5-C6-C7-C8 -64° | 7.33 |